Electron affinities of radicals, calculated (isolated molecules, 298.15 K, from a machine-learned potential, ±0.7 kcal/mol):

{"radical": "CCOc1ccccc1Sc1cc(C=N[O])nnn1", "anion": "CCOc1ccccc1Sc1cc(C=N[O-])nnn1", "electron_affinity_kcal_per_mol": 62.4}